Isomers, computed (isolated molecules, 298.15 K, from a machine-learned potential, ±0.3 kcal/mol)

C9H14N4O

| isomer | ΔH relative to the lowest isomer listed (kcal/mol) |
| --- | --- |
| C1C[C@H]2C[C@H](Cc3nn[nH]n3)C[C@@H]2O1 | 12.6 |
| C1C[C@H]2C[C@@H](Cc3nn[nH]n3)C[C@@H]2O1 | 12.5 |
| C1C[C@H]2C[C@@H](Cc3nn[nH]n3)C[C@H]2O1 | 1.0 |
| C1C[C@H]2C[C@H](Cc3nn[nH]n3)C[C@H]2O1 | 0.0 |

C11H19FN2O5

| isomer | ΔH relative to the lowest isomer listed (kcal/mol) |
| --- | --- |
| COC(=O)[C@]1(CN)[C@@H](C=O)CN(CCO)C[C@]1(O)F | 4.7 |
| COC(=O)[C@]1(CN)[C@@H](C=O)CN(CCO)C[C@@]1(O)F | 2.8 |
| COC(=O)[C@]1(CN)[C@H](C=O)CN(CCO)C[C@@]1(O)F | 1.0 |
| COC(=O)[C@]1(CN)[C@H](C=O)CN(CCO)C[C@]1(O)F | 0.0 |

C17H16N4O3

| isomer | ΔH relative to the lowest isomer listed (kcal/mol) |
| --- | --- |
| CNc1nc([C@H](O)c2ccccc2/C=N\O)c2ccc(O)cc2n1 | 1.9 |
| CNc1nc([C@H](O)c2ccccc2/C=N/O)c2ccc(O)cc2n1 | 0.0 |